Conformers, calculated (gas phase, atoms numbered as in the SMILES, hydrogens last, from a machine-learned potential, ±0.4 kJ/mol)

CC(=O)[C@]12CCC[C@@H](NO)[C@]13CCCCC[C@H]3C2:

conformer: shape | ΔE (kJ/mol)
1: C1-C2-C4-C5 41°; C7-C8-N9-O10 -62°; C8-N9-O10-H30 -123° | 0.00
2: C1-C2-C4-C5 -109°; C7-C8-N9-O10 -63°; C8-N9-O10-H30 -122° | 4.01
3: C1-C2-C4-C5 31°; C7-C8-N9-O10 -77°; C8-N9-O10-H30 129° | 7.05

CC(=O)[C@]12CCC[C@]1(N(C)C)[C@@H]1C[C@H]([N+](=O)[O-])C[C@H]1[C@@H]2NN:

1: C1-C2-C4-C5 -50°; C7-C8-N9-C10 -79°; C13-C14-N15-O16 -89°; C19-C20-N21-N22 172°; C20-N21-N22-H47 -79° | 0.00
2: C1-C2-C4-C5 -49°; C7-C8-N9-C10 -79°; C13-C14-N15-O16 -90°; C19-C20-N21-N22 164°; C20-N21-N22-H47 84° | 2.98
3: C1-C2-C4-C5 -51°; C7-C8-N9-C10 156°; C13-C14-N15-O16 -88°; C19-C20-N21-N22 74°; C20-N21-N22-H47 -86° | 5.96
4: C1-C2-C4-C5 -50°; C7-C8-N9-C10 -79°; C13-C14-N15-O16 92°; C19-C20-N21-N22 68°; C20-N21-N22-H47 88° | 7.35

CC(=O)[C@]12CCC[C@]1(N(C)C)[C@@H]1C[C@H]([N+](=O)[O-])C[C@@H]1[C@@H]2NN:

1: C1-C2-C4-C5 -45°; C7-C8-N9-C10 159°; C13-C14-N15-O16 39°; C19-C20-N21-N22 161°; C20-N21-N22-H47 -79° | 0.00
2: C1-C2-C4-C5 -45°; C7-C8-N9-C10 159°; C13-C14-N15-O16 -131°; C19-C20-N21-N22 66°; C20-N21-N22-H47 156° | 3.95
3: C1-C2-C4-C5 -47°; C7-C8-N9-C10 -75°; C13-C14-N15-O16 -143°; C19-C20-N21-N22 64°; C20-N21-N22-H47 -156° | 6.54
4: C1-C2-C4-C5 -77°; C7-C8-N9-C10 -58°; C13-C14-N15-O16 -76°; C19-C20-N21-N22 159°; C20-N21-N22-H47 -29° | 11.95